**Computed enthalpies of isomers (gas phase, 298.15 K)**

**C18H19BrN2O (±1.3 kJ/mol)**

| isomer | ΔH relative to the lowest isomer listed (kJ/mol) |
| --- | --- |
| O=C(NCn1ccc(/C=C/c2cccc(Br)c2)c1)C1CCC1 | 0.0 |
| O=C(NCn1ccc(/C=C\c2cccc(Br)c2)c1)C1CCC1 | 1.3 |

**C7H9NO4 (±0.9 kJ/mol)**

| isomer | ΔH relative to the lowest isomer listed (kJ/mol) |
| --- | --- |
| O=C(/C=C/[C@@H](O)C1CC1)[N+](=O)[O-] | 0.0 |
| O=C(/C=C\[C@@H](O)C1CC1)[N+](=O)[O-] | 9.1 |

**C4H8BrNO (±0.7 kJ/mol)**

| isomer | ΔH relative to the lowest isomer listed (kJ/mol) |
| --- | --- |
| NC/C=C(/O)CBr | 26.1 |
| NC/C=C(\O)CBr | 0.0 |

**C3H4N4O2 (±0.8 kJ/mol)**

| isomer | ΔH relative to the lowest isomer listed (kJ/mol) |
| --- | --- |
| O/N=C/n1cnnc1O | 2.8 |
| O/N=C\n1cnnc1O | 0.0 |

**C6H8FNO2 (±0.8 kJ/mol)**

| isomer | ΔH relative to the lowest isomer listed (kJ/mol) |
| --- | --- |
| C=CC/C=N/OC(=O)CF | 0.0 |
| C=CC/C=N\OC(=O)CF | 1.8 |

**C14H16 (±3 kJ/mol)**

| isomer | ΔH relative to the lowest isomer listed (kJ/mol) |
| --- | --- |
| C(/C=C/C1CC1)=C\Cc1ccccc1 | 46.3 |
| C=CC/C=C/C=C/c1ccc(C)cc1 | 0.0 |

**C10H14O3 (±2 kJ/mol)**

| isomer | ΔH relative to the lowest isomer listed (kJ/mol) |
| --- | --- |
| COc1ccc(C[C@@H](O)OC)cc1 | 8.5 |
| C=C(C)COCOCc1ccco1 | 138.1 |
| COC(=O)/C(=C\CC(C)=O)C1CC1 | 58.5 |
| C=C[C@@H](O/C=C/C1CCC1)C(=O)O | 128.2 |
| COc1ccc([C@@H](O)CCO)cc1 | 0.0 |
| COC(=O)[C@@H]1C[C@H]1/C=C\CC(C)=O | 47.4 |

**C7H13NO3 (±2 kJ/mol)**

| isomer | ΔH relative to the lowest isomer listed (kJ/mol) |
| --- | --- |
| CN(C)[C@@H]1CO[C@H](C(=O)O)C1 | 46.1 |
| CC(=O)N[C@@H]1CO[C@H](CO)C1 | 0.0 |
| CN(C)[C@@H]1C[C@H](C(=O)O)CO1 | 17.3 |
| CC(=O)N[C@@H]1C[C@@H](CO)CO1 | 6.2 |
| CO[C@@H]1C[C@H](NC(C)=O)CO1 | 16.1 |